Computed conformers of C[Si](C)(C)[C@H]1C(=O)OC[C@H]1[Si](C)(C)C (gas phase, atoms numbered as in the SMILES, hydrogens last, machine-learned potential, ±0.004 eV)

conformer: shape | relative energy (eV)
- 1: C1-Si2-C5-C6 55°; C9-C10-Si11-C12 54° | 0.000
- 2: C1-Si2-C5-C6 -177°; C9-C10-Si11-C12 -57° | 0.040
- 3: C1-Si2-C5-C6 92°; C9-C10-Si11-C12 -20° | 0.205